**Bond dissociation enthalpies, calculated (isolated molecules, 298.15 K, ±0.6 kcal/mol)**

**CC(C)(C)CC(=O)c1cccc(C(C)(C)C)c1**

bond: radicals formed, bond dissociation enthalpy (kcal/mol)
C-C: [CH3] + C[C](C)CC(=O)c1cccc(C(C)(C)C)c1, 85.9
C-C: C[C](C)C + [CH2]C(=O)c1cccc(C(C)(C)C)c1, 80.7
C-C: [CH2]C(C)(C)C + CC(C)(C)c1cccc([C]=O)c1, 83.6
C-C: CC(C)(C)C[C]=O + CC(C)(C)c1c[c]ccc1, 96.8
C-C: CC(C)(C)CC(=O)c1c[c]ccc1 + C[C](C)C, 98.7
C-C: C[C](C)c1cccc(C(=O)CC(C)(C)C)c1 + [CH3], 76.1
C-H: [CH2]C(C)(C)CC(=O)c1cccc(C(C)(C)C)c1 + [H], 102.4
C-H: CC(C)(C)[CH]C(=O)c1cccc(C(C)(C)C)c1 + [H], 92.5
C-H: CC(C)(C)CC(=O)c1[c]ccc(C(C)(C)C)c1 + [H], 111.8
C-H: CC(C)(C)CC(=O)c1c[c]cc(C(C)(C)C)c1 + [H], 112.5
C-H: CC(C)(C)CC(=O)c1cc[c]c(C(C)(C)C)c1 + [H], 111.4
C-H: [CH2]C(C)(C)c1cccc(C(=O)CC(C)(C)C)c1 + [H], 102.0
C-H: CC(C)(C)CC(=O)c1[c]c(C(C)(C)C)ccc1 + [H], 109.7

**O=Cc1nc2ccc(Cc3ccccc3)cc2[nH]1**

C-C: [CH]=O + [c]1nc2ccc(Cc3ccccc3)cc2[nH]1, 104.0
C-C: O=Cc1nc2cc[c]cc2[nH]1 + [CH2]c1ccccc1, 91.4
C-C: [CH2]c1ccc2nc(C=O)[nH]c2c1 + [c]1ccccc1, 89.8
C-H: O=[C]c1nc2ccc(Cc3ccccc3)cc2[nH]1 + [H], 94.5
C-H: O=Cc1nc2[c]cc(Cc3ccccc3)cc2[nH]1 + [H], 114.5
C-H: O=Cc1nc2c[c]c(Cc3ccccc3)cc2[nH]1 + [H], 113.0
C-H: O=Cc1nc2ccc([CH]c3ccccc3)cc2[nH]1 + [H], 82.4
C-H: O=Cc1nc2ccc(Cc3[c]cccc3)cc2[nH]1 + [H], 112.8
C-H: O=Cc1nc2ccc(Cc3c[c]ccc3)cc2[nH]1 + [H], 112.6
C-H: O=Cc1nc2ccc(Cc3cc[c]cc3)cc2[nH]1 + [H], 113.0
C-H: O=Cc1nc2ccc(Cc3ccccc3)[c]c2[nH]1 + [H], 114.0
N-H: O=CC1=Nc2ccc(Cc3ccccc3)cc2[N]1 + [H], 103.6

**[N-]=[N+]=NCCCN**

C-N: [N]=[N+]=[N-] + [CH2]CCN, 73.2
C-C: [CH2]N=[N+]=[N-] + [CH2]CN, 82.4
C-C: [CH2]CN=[N+]=[N-] + [CH2]N, 83.9
C-N: [CH2]CCN=[N+]=[N-] + [NH2], 86.6
C-H: [N-]=[N+]=N[CH]CCN + [H], 91.3
C-H: [N-]=[N+]=NC[CH]CN + [H], 99.9
C-H: [N-]=[N+]=NCC[CH]N + [H], 91.9
N-H: [N-]=[N+]=NCCC[NH] + [H], 99.5